# Conformers of COC(=O)c1noc(/C=N/[C@]2(C(=O)c3ccon3)NC[C@H]2CO)n1 (computed, gas phase, atoms numbered as in the SMILES, hydrogens last, ±0.1 kcal/mol)

conformer	shape	ΔE (kcal/mol)
1	C1-O2-C3-O4 -1°; O2-C3-C5-N6 -3°; O7-C8-C9-N10 2°; C9-N10-C11-C12 126°; N10-C11-C12-O13 -125°; hydrogen bond O23-H···N18 2.06 Å	0.00
2	C1-O2-C3-O4 0°; O2-C3-C5-N6 173°; O7-C8-C9-N10 -1°; C9-N10-C11-C12 122°; N10-C11-C12-O13 -124°	1.52
3	C1-O2-C3-O4 0°; O2-C3-C5-N6 1°; O7-C8-C9-N10 3°; C9-N10-C11-C12 131°; N10-C11-C12-O13 -135°	2.43
4	C1-O2-C3-O4 0°; O2-C3-C5-N6 -176°; O7-C8-C9-N10 -2°; C9-N10-C11-C12 -95°; N10-C11-C12-O13 -93°; hydrogen bond O23-H···N19 2.14 Å	4.23
5	C1-O2-C3-O4 0°; O2-C3-C5-N6 -177°; O7-C8-C9-N10 -179°; C9-N10-C11-C12 126°; N10-C11-C12-O13 -127°	4.45